## Computed enthalpies of isomers of C9H14O3 (gas phase, 298.15 K, ±0.5 kcal/mol)

isomer,enthalpy above the lowest of these (kcal/mol)
CC(=O)C[C@@H](C(=O)O)C1CCC1,0.0
O=C(O)[C@@H](CC1CCC1)[C@H]1CO1,31.9